**Bond strengths, computed (gas phase, 298.15 K, from a machine-learned potential, ±0.4 kcal/mol)**

**OCCC(Cl)CO**

bond	radicals formed	bond dissociation enthalpy (kcal/mol)
C-Cl	OC[CH]CCO + chlorine atom ([Cl])	85.8
C-C	[CH2]O + [CH2]C(Cl)CO	87.4
C-C	OCC[CH]Cl + [CH2]O	87.6
C-C	[CH2]CO + OC[CH]Cl	91.4
C-H	O[CH]CC(Cl)CO + hydrogen atom ([H])	93.6
C-O	hydroxyl radical ([OH]) + [CH2]CC(Cl)CO	95.5
C-O	[CH2]C(Cl)CCO + hydroxyl radical ([OH])	95.6
C-H	O[CH]C(Cl)CCO + hydrogen atom ([H])	95.7
C-H	OCC[C](Cl)CO + hydrogen atom ([H])	96.6
C-H	OC[CH]C(Cl)CO + hydrogen atom ([H])	99.8
O-H	[O]CCC(Cl)CO + hydrogen atom ([H])	105.7
O-H	[O]CC(Cl)CCO + hydrogen atom ([H])	107.9

**COC=C[Si](C)(C)C**

bond	radicals formed	bond dissociation enthalpy (kcal/mol)
C-O	methyl radical ([CH3]) + C[Si](C)(C)C=C[O]	62.5
C-Si	COC=C[Si](C)C + methyl radical ([CH3])	90.2
C-H	[CH2]OC=C[Si](C)(C)C + hydrogen atom ([H])	97.1
C-O	methoxy radical (C[O]) + [CH]=C[Si](C)(C)C	98.8
C-H	[CH2][Si](C)(C)C=COC + hydrogen atom ([H])	101.3
C-H	COC=[C][Si](C)(C)C + hydrogen atom ([H])	103.5
C-Si	[CH]=COC + C[Si](C)C	104.3
C-H	CO[C]=C[Si](C)(C)C + hydrogen atom ([H])	106.7

**CSn1cccc1**

bond	radicals formed	bond dissociation enthalpy (kcal/mol)
N-S	C[S] + C1=C[N]C=C1	58.1
C-S	methyl radical ([CH3]) + [S]n1cccc1	64.1
C-H	[CH2]Sn1cccc1 + hydrogen atom ([H])	95.6
C-H	CSn1c[c]cc1 + hydrogen atom ([H])	118.9
C-H	CSn1[c]ccc1 + hydrogen atom ([H])	120.5

**CS(=O)(=O)OCCN**

bond	radicals formed	bond dissociation enthalpy (kcal/mol)
C-S	methyl radical ([CH3]) + NCCO[S](=O)=O	77.2
O-S	C[S](=O)=O + NCC[O]	81.8
C-C	[CH2]OS(C)(=O)=O + [CH2]N	84.6
C-N	[CH2]COS(C)(=O)=O + amino radical ([NH2])	87.8
C-H	CS(=O)(=O)OC[CH]N + hydrogen atom ([H])	88.9
C-O	CS([O])(=O)=O + [CH2]CN	89.6
C-H	CS(=O)(=O)O[CH]CN + hydrogen atom ([H])	100.2
N-H	CS(=O)(=O)OCC[NH] + hydrogen atom ([H])	101.6
C-H	[CH2]S(=O)(=O)OCCN + hydrogen atom ([H])	104.6

**C=CC1CS1**

bond	radicals formed	bond dissociation enthalpy (kcal/mol)
C-H	C=C[C]1CS1 + hydrogen atom ([H])	91.4
C-H	C=CC1[CH]S1 + hydrogen atom ([H])	101.0
C-C	vinyl radical ([CH]=C) + [CH]1CS1	104.2
C-H	C=[C]C1CS1 + hydrogen atom ([H])	107.1
C-H	[CH]=CC1CS1 + hydrogen atom ([H])	112.3

**CSc1csc(C#N)n1**

bond	radicals formed	bond dissociation enthalpy (kcal/mol)
C-S	methyl radical ([CH3]) + N#Cc1nc([S])cs1	69.8
C-S	C[S] + N#Cc1n[c]cs1	89.2
C-H	[CH2]Sc1csc(C#N)n1 + hydrogen atom ([H])	95.4
C-H	CSc1[c]sc(C#N)n1 + hydrogen atom ([H])	119.7
C-C	CSc1cs[c]n1 + [C]#N	127.7